**Computed isomers (gas phase, 298.15 K, ±1 kJ/mol)**

C7H14BrNOS:

isomer	relative enthalpy (kJ/mol)
C[C@H]1CC[C@@H](Br)C[C@]1(S)NO	6.2
C[C@H]1CC[C@H](Br)C[C@]1(S)NO	0.0
C[C@H]1CC[C@H](Br)C[C@@]1(S)NO	8.0
C[C@H]1CC[C@@H](Br)C[C@@]1(S)NO	3.4

C12H19N5O2:

isomer	relative enthalpy (kJ/mol)
N[C@H](NC(=O)N1CCC[C@@H]2CNC[C@H]21)c1cnoc1	16.9
N[C@H](NC(=O)N1CCC[C@H]2CNC[C@H]21)c1cnoc1	2.3
N[C@H](NC(=O)N1CCC[C@@H]2CNC[C@@H]21)c1cnoc1	0.0
N[C@H](NC(=O)N1CCC[C@H]2CNC[C@@H]21)c1cnoc1	12.9

C12H11NO:

isomer	relative enthalpy (kJ/mol)
CC(=O)C/C=C/c1cccc(C#N)c1	0.0
CC(=O)C/C=C\c1cccc(C#N)c1	6.3